Effects of one substituent, computed (gas phase, 298.15 K, machine-learned potential, ±2 kJ/mol):

**Deprotonation enthalpy**

substituent: molecule | product | deprotonation enthalpy (kJ/mol)
- carboxymethyl: C#CCNC(=O)NCC(=O)O | C#CC[N-]C(=O)NCC(=O)O | 1403.0
- methylsulfonyl: C#CCNC(=O)NS(C)(=O)=O | C#CC[N-]C(=O)NS(C)(=O)=O | 1424.3
- 4-fluorophenyl: C#CCNC(=O)Nc1ccc(F)cc1 | C#CC[N-]C(=O)Nc1ccc(F)cc1 | 1437.7
- 2-furyl: C#CCNC(=O)Nc1ccco1 | C#CC[N-]C(=O)Nc1ccco1 | 1448.3
- fluoromethyl: C#CCNC(=O)NCF | C#CC[N-]C(=O)NCF | 1455.6
- allyl: C#CCNC(=O)NCC=C | C#CC[N-]C(=O)NCC=C | 1476.7
- H: C#CCNC(N)=O | C#CC[N-]C(N)=O | 1486.4

**Proton affinity**

substituent: molecule | product | proton affinity (kJ/mol)
- difluoromethyl: COCCC(=O)OC(C)CC(F)F | COCCC(=[OH+])OC(C)CC(F)F | 892.5
- H: COCCC(=O)OC(C)C | COCCC(=[OH+])OC(C)C | 903.0
- chloromethyl: COCCC(=O)OC(C)CCCl | COCCC(=[OH+])OC(C)CCCl | 903.2
- propynyl: CC#CCC(C)OC(=O)CCOC | CC#CCC(C)OC(=[OH+])CCOC | 911.6
- methylsulfonyl: COCCC(=O)OC(C)CS(C)(=O)=O | COCCC(=[OH+])OC(C)CS(C)(=O)=O | 912.8
- phenyl: COCCC(=O)OC(C)Cc1ccccc1 | COCCC(=[OH+])OC(C)Cc1ccccc1 | 917.2
- 2-hydroxyethyl: COCCC(=O)OC(C)CCCO | COCCC(=[OH+])OC(C)CCCO | 918.4
- methoxycarbonyl: COCCC(=O)OC(C)CC(=O)OC | COCCC(=[OH+])OC(C)CC(=O)OC | 920.9

- 4-cyanophenyl: C=C(C)CC(=O)CC(O)c1ccc(C#N)cc1 | C=C(C)CC(=[OH+])CC(O)c1ccc(C#N)cc1 | 859.7
- H: C=C(C)CC(=O)CCO | C=C(C)CC(=[OH+])CCO | 872.4
- methoxy: C=C(C)CC(=O)CC(O)OC | C=C(C)CC(=[OH+])CC(O)OC | 875.3
- phenyl: C=C(C)CC(=O)CC(O)c1ccccc1 | C=C(C)CC(=[OH+])CC(O)c1ccccc1 | 885.2
- hydroxymethyl: C=C(C)CC(=O)CC(O)CO | C=C(C)CC(=[OH+])CC(O)CO | 889.9
- cyclopropyl: C=C(C)CC(=O)CC(O)C1CC1 | C=C(C)CC(=[OH+])CC(O)C1CC1 | 894.3